**Bond strengths of CCC(=O)CB(O)O, calculated (gas phase, 298.15 K, ±1.9 kJ/mol)**

bond: radicals formed; bond dissociation enthalpy (kJ/mol)
- B-O: CCC(=O)C[B]O + hydroxyl radical ([OH]); 633.9
- O-H: CCC(=O)CB([O])O + hydrogen atom ([H]); 490.5
- C-B: [CH2]C(=O)CC + O[B]O; 432.3
- C-H: [CH2]CC(=O)CB(O)O + hydrogen atom ([H]); 425.9
- C-H: CCC(=O)[CH]B(O)O + hydrogen atom ([H]); 385.9
- C-H: C[CH]C(=O)CB(O)O + hydrogen atom ([H]); 381.7
- C-C: ethyl radical ([CH2]C) + O=[C]CB(O)O; 358.0
- C-C: CC[C]=O + [CH2]B(O)O; 354.6
- C-C: methyl radical ([CH3]) + [CH2]C(=O)CB(O)O; 354.5